# Enthalpies of isomers, calculated (gas phase, 298.15 K)

## C13H18N2O2S (±0.8 kcal/mol)

isomer	ΔH relative to the lowest isomer listed (kcal/mol)
O=C(O[C@H]1CCC[C@H]2CNCC[C@@H]21)c1nccs1	0.0
CO[C@H]1CCCS[C@@H]1C(=O)Nc1cccc(N)c1	1.8
CCO[C@H]1CSC[C@@H]1C(=O)Nc1cccnc1C	3.7
O=C(Nc1ccsc1)[C@H]1COC[C@H]2NCC[C@@H]2C1	17.8
C=C[C@@H]1CC[C@@H](NS(=O)(=O)c2ccncc2)CC1	28.4
C#C[C@H]1C[C@H]2CC[C@H]3NCS[C@@]23O[C@@H]1NC(C)=O	40.2
COc1coc(C(C)(C)C)c1N(C)c1ccsn1	42.8
CC(=O)c1snnc1[C@H](O)[C@H]1CCC[C@H]2CC[C@H]21	43.0
S[C@]12CCCC[C@H](Oc3ccncc3)[C@H]1ONC2	58.9
C#Cc1scc([C@](C)(COC)N(C)C)c1C(N)=O	63.6

## C10H13NO (±0.5 kcal/mol)

isomer	ΔH relative to the lowest isomer listed (kcal/mol)
CCCC(=O)Nc1ccccc1	0.0
CC(=O)NC1=C[C@H]2C=CC[C@@H]1C2	24.1
CC/C=C/[C@H](O)c1ccncc1	31.0
Oc1cccc(NCC2CC2)c1	35.2
COc1ncccc1C1CCC1	35.8
C/N=C/Cc1ccc(OC)cc1	36.2
CC(=O)C[C@H]1C[C@@H]1/C=C\CC#N	48.7
CN(C)c1cccc([C@H]2CO2)c1	50.4

## C9H13NO3 (±0.2 kcal/mol)

isomer	ΔH relative to the lowest isomer listed (kcal/mol)
CC(=O)[C@H]1C(=O)NC(=O)[C@@H]1C(C)C	0.0
CC(=O)[C@H]1C(=O)NC(=O)[C@H]1C(C)C	3.4